Electron affinities of radicals, calculated (gas phase, 298.15 K, ±1.8 kJ/mol)

radical: anion, electron affinity (kJ/mol)
O=C=CC=C[S]: O=C=CC=C[S-], 212.8